Bonds broken and formed (calculated, gas phase, 298.15 K, bond dissociation enthalpies in kJ/mol, from a machine-learned potential, ±2 kJ/mol)

C=CC=CP(=O)(O)O + hydrogen, [H][H] → C=CP(=O)(O)O + ethylene, C=C; broken C-C in C=CC=CP(=O)(O)O 487.0, H-H in hydrogen, [H][H] 435.4; formed C-H in C=CP(=O)(O)O 462.9, C-H in ethylene, C=C 462.1; ΔH 922.4 - 925.0 = -2.6 kJ/mol

C=CC=Cc1ccc(F)cc1 + hydrogen fluoride, F → C=CF + C=Cc1ccc(F)cc1; broken C-C in C=CC=Cc1ccc(F)cc1 487.9, F-H in hydrogen fluoride, F 570.3; formed C-F in C=CF 519.4, C-H in C=Cc1ccc(F)cc1 464.0; ΔH 1058.2 - 983.4 = 74.8 kJ/mol

C=CCC=CC(N)=O + chlorine, ClCl → NC(=O)C=CCl + C=CCCl; broken C-C in C=CCC=CC(N)=O 363.6, Cl-Cl in chlorine, ClCl 242.0; formed C-Cl in NC(=O)C=CCl 396.0, C-Cl in C=CCCl 290.4; ΔH 605.6 - 686.4 = -80.8 kJ/mol

C=CCC=CCC + hydrogen peroxide, OO → ethanol, CCO + C=CCC=CO; broken C-C in C=CCC=CCC 420.2, O-O in hydrogen peroxide, OO 209.5; formed C-O in ethanol, CCO 392.7, C-O in C=CCC=CO 460.2; ΔH 629.7 - 852.9 = -223.2 kJ/mol

C=CCC=CCC(=O)O + water, O → C=CCC=CCO + formic acid, O=CO; broken C-C in C=CCC=CCC(=O)O 325.7, O-H in water, O 496.4; formed C-O in C=CCC=CCO 332.0, C-H in formic acid, O=CO 411.6; ΔH 822.1 - 743.6 = 78.5 kJ/mol